Calculated enthalpies of isomers (gas phase, 298.15 K)

C7H8OS2 (±0.8 kJ/mol):

isomer: ΔH relative to the lowest isomer listed (kJ/mol)
- O/C(=C/c1cccs1)CS: 9
- O/C(=C\c1cccs1)CS: 0

C14H13FO3 (±3 kJ/mol):

- CC(=O)O[C@H](Cc1ccc(F)cc1)c1ccco1: 0
- O=C(Cc1ccco1)C[C@H](O)c1ccc(F)cc1: 46

C13H14F2 (±1 kJ/mol):

- FC(F)[C@H]1CCC=C[C@H]1c1ccccc1: 3
- FC(F)[C@H]1CCC=C[C@@H]1c1ccccc1: 0

C5H7F5O2 (±2 kJ/mol):

- O[C@@H](CC(F)F)[C@@H](O)C(F)(F)F: 0
- FC(F)COCOCC(F)(F)F: 83